## Bond lengths and angles of C#Cc1ccc2ocnc2c1, computed (isolated molecules, atoms numbered as in the SMILES, hydrogens last)

bond     length (Å)
C1#C2    1.207
C2-C3    1.432
C3:C4    1.411
C4:C5    1.387
C5:C6    1.383
C6:O7    1.367
O7:C8    1.364
C8:N9    1.285
N9:C10   1.399
C10:C11  1.389
C11:C3   1.395
C10:C6   1.390

angle       value (degrees)
C1-C2-C3    179.9
C2-C3-C4    119.2
C2-C3-C11   119.8
C4-C3-C11   121.0
C3-C4-C5    121.9
C4-C5-C6    115.6
C5-C6-O7    128.4
C5-C6-C10   123.8
O7-C6-C10   107.9
C6-O7-C8    103.3
O7-C8-N9    116.8
C8-N9-C10   103.4
N9-C10-C11  130.9
N9-C10-C6   108.6